# Effects of one substituent, computed (gas phase, 298.15 K, machine-learned potential, ±0.6 kcal/mol)

## Bond dissociation enthalpy

substituent: molecule | product | bond dissociation enthalpy (kcal/mol)
hydroxymethyl: O=C(Cc1ccccc1)Nc1cccc(CO)c1 | O=C(Cc1ccccc1)Nc1c[c]cc(CO)c1 + [H] | 112.5
H: O=C(Cc1ccccc1)Nc1ccccc1 | O=C(Cc1ccccc1)Nc1c[c]ccc1 + [H] | 112.6
aminomethyl: NCc1cccc(NC(=O)Cc2ccccc2)c1 | NCc1c[c]cc(NC(=O)Cc2ccccc2)c1 + [H] | 112.6
ethyl: CCc1cccc(NC(=O)Cc2ccccc2)c1 | CCc1c[c]cc(NC(=O)Cc2ccccc2)c1 + [H] | 112.6
amino: Nc1cccc(NC(=O)Cc2ccccc2)c1 | Nc1c[c]cc(NC(=O)Cc2ccccc2)c1 + [H] | 112.6
bromo: O=C(Cc1ccccc1)Nc1cccc(Br)c1 | O=C(Cc1ccccc1)Nc1c[c]cc(Br)c1 + [H] | 112.7
methylthio: CSc1cccc(NC(=O)Cc2ccccc2)c1 | CSc1c[c]cc(NC(=O)Cc2ccccc2)c1 + [H] | 112.7
ethynyl: C#Cc1cccc(NC(=O)Cc2ccccc2)c1 | C#Cc1c[c]cc(NC(=O)Cc2ccccc2)c1 + [H] | 112.8
mercapto: O=C(Cc1ccccc1)Nc1cccc(S)c1 | O=C(Cc1ccccc1)Nc1c[c]cc(S)c1 + [H] | 112.8
vinyl: C=Cc1cccc(NC(=O)Cc2ccccc2)c1 | C=Cc1c[c]cc(NC(=O)Cc2ccccc2)c1 + [H] | 112.9
formyl: O=Cc1cccc(NC(=O)Cc2ccccc2)c1 | O=Cc1c[c]cc(NC(=O)Cc2ccccc2)c1 + [H] | 112.9
fluoro: O=C(Cc1ccccc1)Nc1cccc(F)c1 | O=C(Cc1ccccc1)Nc1c[c]cc(F)c1 + [H] | 113.1

nitro: CS(=O)(=O)C(N)C(=O)OC[N+](=O)[O-] | CS(=O)(=O)[C](N)C(=O)OC[N+](=O)[O-] + [H] | 79.1
benzyl: CS(=O)(=O)C(N)C(=O)OCCc1ccccc1 | CS(=O)(=O)[C](N)C(=O)OCCc1ccccc1 + [H] | 79.6
hydroxy: CS(=O)(=O)C(N)C(=O)OCO | CS(=O)(=O)[C](N)C(=O)OCO + [H] | 80.2
trifluoromethyl: CS(=O)(=O)C(N)C(=O)OCC(F)(F)F | CS(=O)(=O)[C](N)C(=O)OCC(F)(F)F + [H] | 80.6
tert-butyl: CC(C)(C)COC(=O)C(N)S(C)(=O)=O | CC(C)(C)COC(=O)[C](N)S(C)(=O)=O + [H] | 81.1
formyl: CS(=O)(=O)C(N)C(=O)OCC=O | CS(=O)(=O)[C](N)C(=O)OCC=O + [H] | 81.2
methoxy: COCOC(=O)C(N)S(C)(=O)=O | COCOC(=O)[C](N)S(C)(=O)=O + [H] | 81.3
mercapto: CS(=O)(=O)C(N)C(=O)OCS | CS(=O)(=O)[C](N)C(=O)OCS + [H] | 81.5
ethynyl: C#CCOC(=O)C(N)S(C)(=O)=O | C#CCOC(=O)[C](N)S(C)(=O)=O + [H] | 81.5
methyl: CCOC(=O)C(N)S(C)(=O)=O | CCOC(=O)[C](N)S(C)(=O)=O + [H] | 82.2
bromo: CS(=O)(=O)C(N)C(=O)OCBr | CS(=O)(=O)[C](N)C(=O)OCBr + [H] | 82.3
methylthio: CSCOC(=O)C(N)S(C)(=O)=O | CSCOC(=O)[C](N)S(C)(=O)=O + [H] | 82.5

## Hydrolysis of the C(=O)-N bond with O

substituent: molecule | product | reaction enthalpy (kcal/mol)
fluoro: NC(F)C(=O)NCBr | NC(F)C(=O)O + NCBr | 3.4
H: NCC(=O)NCBr | NCBr + NCC(=O)O | 3.5
trifluoromethyl: NC(C(=O)NCBr)C(F)(F)F | NC(C(=O)O)C(F)(F)F + NCBr | 3.9
acetyl: CC(=O)C(N)C(=O)NCBr | CC(=O)C(N)C(=O)O + NCBr | 4.1
methyl: CC(N)C(=O)NCBr | CC(N)C(=O)O + NCBr | 4.3
ethynyl: C#CC(N)C(=O)NCBr | C#CC(N)C(=O)O + NCBr | 4.5
amino: NC(N)C(=O)NCBr | NC(N)C(=O)O + NCBr | 4.6
hydroxymethyl: NC(CO)C(=O)NCBr | NC(CO)C(=O)O + NCBr | 4.7
4-fluorophenyl: NC(C(=O)NCBr)c1ccc(F)cc1 | NC(C(=O)O)c1ccc(F)cc1 + NCBr | 5.0
carboxy: NC(C(=O)O)C(=O)NCBr | NC(C(=O)O)C(=O)O + NCBr | 5.0
acetoxy: CC(=O)OC(N)C(=O)NCBr | CC(=O)OC(N)C(=O)O + NCBr | 5.5
dimethylamino: CN(C)C(N)C(=O)NCBr | CN(C)C(N)C(=O)O + NCBr | 7.0